Proton affinities (computed, isolated molecules, 298.15 K, machine-learned potential, ±0.5 kcal/mol)

C#CCC=CCOC(C=C)c1ccc(N)cc1

ion formed: atom, proton affinity (kcal/mol)
- C#CCC=CCOC(C=C)c1ccc([NH3+])cc1: N, 218.7
- C#CCC=CC[OH+]C(C=C)c1ccc(N)cc1: O, 210.4

C#CCC=CCOC(C=C)c1ccncc1

- C#CCC=CCOC(C=C)c1cc[nH+]cc1: N, 229.4
- C#CCC=CC[OH+]C(C=C)c1ccncc1: O, 206.0

C#CCC=CCOCC=C

- C#CCC=CC[OH+]CC=C: O, 206.6

C=CC(Br)OCC=CC(F)(F)F

- C=CC(Br)[OH+]CC=CC(F)(F)F: O, 183.1

C=CC(C#CC)OCC=CC(=O)O

- C=CC(C#CC)OCC=CC(O)=[OH+]: O, 215.2
- C=CC(C#CC)[OH+]CC=CC(=O)O: O, 197.4

C=CC(C#CC)OCC=CO

- C=CC(C#CC)[OH+]CC=CO: O, 207.2

C=CC(C#N)OCC=CCC#N

- C=CC(C#[NH+])OCC=CCC#N: N, 199.5
- C=CC(C#N)OCC=CCC#[NH+]: N, 196.3
- C=CC(C#N)[OH+]CC=CCC#N: O, 192.8

C=CC(C#N)OCC=COC

- C=CC(C#N)OCC=C[OH+]C: O, 198.0
- C=CC(C#N)[OH+]CC=COC: O, 193.2
- C=CC(C#[NH+])OCC=COC: N, 192.7